A distorted molecule, calculated positions (Å) and forces (eV/Å, ±0.009). Atoms in the order of the SMILES, hydrogens last

**C[C@H](O)CN**

Energy above the relaxed shape: 5.555 eV

C1: at (0.524, -1.568, -0.872); force (-1.990, 1.875, 16.401)
C2: at (0.017, -0.202, -0.604); force (6.671, 0.502, 5.480)
O3: at (0.922, 0.689, -1.248); force (1.761, 3.294, 1.568)
C4: at (-0.210, 0.195, 0.965); force (-1.334, 5.535, -7.950)
N5: at (-0.587, 1.820, 0.856); force (20.452, -2.890, 6.993)
H6: at (0.620, -1.796, -1.697); force (1.707, -3.476, -14.641)
H7: at (1.428, -1.778, -0.290); force (0.054, 0.151, -0.283)
H8: at (-0.238, -2.247, -0.408); force (0.488, 0.212, -0.454)
H9: at (-0.680, -0.089, -1.201); force (-8.250, 0.963, -4.298)
H10: at (0.955, 1.625, -0.775); force (-0.666, -3.062, -1.186)
H11: at (-0.952, -0.304, 1.359); force (-3.863, -2.534, 2.123)
H12: at (0.637, 0.102, 1.434); force (4.587, -0.358, 2.591)
H13: at (-0.274, 2.230, 1.862); force (-1.666, -1.135, -3.308)
H14: at (-1.376, 1.842, 0.693); force (-17.950, 0.921, -3.035)